Computed bond dissociation enthalpy by substituent (isolated molecules, 298.15 K, machine-learned potential, ±2 kJ/mol):

substituent,molecule,product,bond dissociation enthalpy (kJ/mol)
4-cyanophenyl,C=CSC(C=C)c1ccc(C#N)cc1,C=CS[CH]c1ccc(C#N)cc1 + [CH]=C,345
cyanomethyl,C=CSC(C=C)CC#N,C=CS[CH]CC#N + [CH]=C,398
acetamido,C=CSC(C=C)NC(C)=O,C=CS[CH]NC(C)=O + [CH]=C,385
H,C=CCSC=C,[CH]=C + [CH2]SC=C,393
cyclopropyl,C=CSC(C=C)C1CC1,C=CS[CH]C1CC1 + [CH]=C,389
chloro,C=CSC(Cl)C=C,C=CS[CH]Cl + [CH]=C,389
propargyl,C#CCC(C=C)SC=C,C#CC[CH]SC=C + [CH]=C,399
methoxycarbonyl,C=CSC(C=C)C(=O)OC,C=CS[CH]C(=O)OC + [CH]=C,359
4-aminophenyl,C=CSC(C=C)c1ccc(N)cc1,C=CS[CH]c1ccc(N)cc1 + [CH]=C,351
4-nitrophenyl,C=CSC(C=C)c1ccc([N+](=O)[O-])cc1,C=CS[CH]c1ccc([N+](=O)[O-])cc1 + [CH]=C,344
hydroxy,C=CSC(O)C=C,C=CS[CH]O + [CH]=C,394
carbamoyl,C=CSC(C=C)C(N)=O,C=CS[CH]C(N)=O + [CH]=C,368
methoxymethyl,C=CSC(C=C)COC,C=CS[CH]COC + [CH]=C,392
phenoxy,C=CSC(C=C)Oc1ccccc1,C=CS[CH]Oc1ccccc1 + [CH]=C,396
carboxy,C=CSC(C=C)C(=O)O,C=CS[CH]C(=O)O + [CH]=C,356
fluoro,C=CSC(F)C=C,C=CS[CH]F + [CH]=C,410
benzyl,C=CSC(C=C)Cc1ccccc1,C=CS[CH]Cc1ccccc1 + [CH]=C,397
cyano,C=CSC(C#N)C=C,C=CS[CH]C#N + [CH]=C,356
trimethylsilyl,C=CSC(C=C)[Si](C)(C)C,C=CS[CH][Si](C)(C)C + [CH]=C,377
allyl,C=CCC(C=C)SC=C,C=CC[CH]SC=C + [CH]=C,396

substituent,molecule,product,bond dissociation enthalpy (kJ/mol)
chloro,ClCCCCCC1CC1,ClCCC[CH]CC1CC1 + [H],414
acetyl,CC(=O)CCCCCC1CC1,CC(=O)CCC[CH]CC1CC1 + [H],413
methyl,CCCCCCC1CC1,CCCC[CH]CC1CC1 + [H],414
amino,NCCCCCC1CC1,NCCC[CH]CC1CC1 + [H],414
carbamoyl,NC(=O)CCCCCC1CC1,NC(=O)CCC[CH]CC1CC1 + [H],413
hydroxymethyl,OCCCCCCC1CC1,OCCCC[CH]CC1CC1 + [H],415
acetoxy,CC(=O)OCCCCCC1CC1,CC(=O)OCCC[CH]CC1CC1 + [H],414
carboxy,O=C(O)CCCCCC1CC1,O=C(O)CCC[CH]CC1CC1 + [H],414
H,CCCCCC1CC1,CCC[CH]CC1CC1 + [H],415
methoxycarbonyl,COC(=O)CCCCCC1CC1,COC(=O)CCC[CH]CC1CC1 + [H],415
tert-butyl,CC(C)(C)CCCCCC1CC1,CC(C)(C)CCC[CH]CC1CC1 + [H],414
vinyl,C=CCCCCCC1CC1,C=CCCC[CH]CC1CC1 + [H],413
methylthio,CSCCCCCC1CC1,CSCCC[CH]CC1CC1 + [H],413
formyl,O=CCCCCCC1CC1,O=CCCC[CH]CC1CC1 + [H],415
aminomethyl,NCCCCCCC1CC1,NCCCC[CH]CC1CC1 + [H],412
fluoro,FCCCCCC1CC1,FCCC[CH]CC1CC1 + [H],416
isopropyl,CC(C)CCCCCC1CC1,CC(C)CCC[CH]CC1CC1 + [H],414
cyclopropyl,C(CCC1CC1)CCC1CC1,[CH](CCCC1CC1)CC1CC1 + [H],414
acetamido,CC(=O)NCCCCCC1CC1,CC(=O)NCCC[CH]CC1CC1 + [H],410
cyano,N#CCCCCCC1CC1,N#CCCC[CH]CC1CC1 + [H],415

substituent,molecule,product,bond dissociation enthalpy (kJ/mol)
isopropyl,CC(C)N1CCC(S(C)(=O)=O)CC1=O,CC(C)N1[CH]CC(S(C)(=O)=O)CC1=O + [H],380
ethyl,CCN1CCC(S(C)(=O)=O)CC1=O,CCN1[CH]CC(S(C)(=O)=O)CC1=O + [H],380
methylthio,CSN1CCC(S(C)(=O)=O)CC1=O,CSN1[CH]CC(S(C)(=O)=O)CC1=O + [H],388
tert-butyl,CC(C)(C)N1CCC(S(C)(=O)=O)CC1=O,CC(C)(C)N1[CH]CC(S(C)(=O)=O)CC1=O + [H],382
H,CS(=O)(=O)C1CCNC(=O)C1,CS(=O)(=O)C1C[CH]NC(=O)C1 + [H],382
bromo,CS(=O)(=O)C1CCN(Br)C(=O)C1,CS(=O)(=O)C1C[CH]N(Br)C(=O)C1 + [H],389
methylsulfonyl,CS(=O)(=O)C1CCN(S(C)(=O)=O)C(=O)C1,CS(=O)(=O)C1C[CH]N(S(C)(=O)=O)C(=O)C1 + [H],394
acetyl,CC(=O)N1CCC(S(C)(=O)=O)CC1=O,CC(=O)N1[CH]CC(S(C)(=O)=O)CC1=O + [H],395
carbamoyl,CS(=O)(=O)C1CCN(C(N)=O)C(=O)C1,CS(=O)(=O)C1C[CH]N(C(N)=O)C(=O)C1 + [H],403
dimethylamino,CN(C)N1CCC(S(C)(=O)=O)CC1=O,CN(C)N1[CH]CC(S(C)(=O)=O)CC1=O + [H],384
ethynyl,C#CN1CCC(S(C)(=O)=O)CC1=O,C#CN1[CH]CC(S(C)(=O)=O)CC1=O + [H],390
trifluoromethyl,CS(=O)(=O)C1CCN(C(F)(F)F)C(=O)C1,CS(=O)(=O)C1C[CH]N(C(F)(F)F)C(=O)C1 + [H],394
cyclopropyl,CS(=O)(=O)C1CCN(C2CC2)C(=O)C1,CS(=O)(=O)C1C[CH]N(C2CC2)C(=O)C1 + [H],384
hydroxy,CS(=O)(=O)C1CCN(O)C(=O)C1,CS(=O)(=O)C1C[CH]N(O)C(=O)C1 + [H],384
benzyl,CS(=O)(=O)C1CCN(Cc2ccccc2)C(=O)C1,CS(=O)(=O)C1C[CH]N(Cc2ccccc2)C(=O)C1 + [H],383
formyl,CS(=O)(=O)C1CCN(C=O)C(=O)C1,CS(=O)(=O)C1C[CH]N(C=O)C(=O)C1 + [H],394
carboxy,CS(=O)(=O)C1CCN(C(=O)O)C(=O)C1,CS(=O)(=O)C1C[CH]N(C(=O)O)C(=O)C1 + [H],397
methoxy,CON1CCC(S(C)(=O)=O)CC1=O,CON1[CH]CC(S(C)(=O)=O)CC1=O + [H],388
mercapto,CS(=O)(=O)C1CCN(S)C(=O)C1,CS(=O)(=O)C1C[CH]N(S)C(=O)C1 + [H],386
hydroxymethyl,CS(=O)(=O)C1CCN(CO)C(=O)C1,CS(=O)(=O)C1C[CH]N(CO)C(=O)C1 + [H],384